## Geometry, calculated (gas phase, Å, at the energy minimum)

### CC(C)[C@H]1CC[C@@H](CN)[C@@H](Cl)C1, C10H20ClN

Rotational constants (GHz): 1.054, 0.520, 0.389

32
CC(C)[C@H]1CC[C@@H](CN)[C@@H](Cl)C1 C10H20ClN
C -0.91 1.48 -1.40
H -1.67 1.94 -2.04
H 0.29 -3.61 0.52
H 1.34 -0.23 -1.05
H 0.98 -2.40 3.25
H -0.67 -2.35 2.63
C -1.50 1.26 -0.01
H 0.35 1.06 1.09
C -0.18 -0.88 0.34
N -0.10 3.73 -0.87
C 0.36 -0.71 -1.09
H 1.72 -1.03 1.29
H -0.19 3.70 0.14
H 1.69 -2.92 -0.30
H 0.62 4.41 -1.07
C 0.28 -1.82 2.65
C 0.29 2.42 -1.39
H 1.13 1.98 -0.84
C 1.18 -3.00 0.66
C -0.58 0.10 -1.96
H -1.10 -1.48 0.28
Cl 0.08 0.20 -3.63
H 0.12 -0.87 3.16
H -1.52 -0.45 -2.08
H 1.84 -3.53 1.34
H -2.43 0.70 -0.11
H -1.04 0.36 1.88
C -0.56 0.49 0.92
C 0.81 -1.63 1.23
H 0.51 -1.68 -1.56
H -1.77 2.22 0.43
H 0.63 2.56 -2.42

### CC(C)[C@H]1CC[C@H](F)[C@@H](C2CC2)C1, C12H21F

Rotational constants (GHz): 1.242, 0.480, 0.362

34
CC(C)[C@H]1CC[C@H](F)[C@@H](C2CC2)C1 C12H21F
C -2.28 -0.56 0.79
F 2.88 1.83 0.30
H 2.15 0.40 1.49
H 1.04 2.55 1.99
H -1.97 -1.24 1.60
H 0.44 2.63 0.34
H -3.16 0.84 2.22
C -2.79 -1.41 -0.37
C -1.05 0.27 0.40
C -0.55 1.14 1.55
C 0.10 -0.61 -0.10
H 1.10 0.86 -1.31
H 3.40 0.74 -2.27
H 0.36 -1.33 0.68
H 2.71 -2.27 -2.57
C 1.79 1.04 0.68
C 2.41 -1.25 -2.38
H -2.06 -2.16 -0.69
C 0.69 1.95 1.15
H -3.70 1.05 0.55
C 1.35 0.18 -0.49
H -1.33 1.83 1.88
H -3.02 -0.78 -1.23
H -1.35 0.93 -0.42
H -0.21 -1.19 -0.97
H 1.63 -0.87 -3.01
C 2.44 -0.75 -0.96
C 3.48 -0.28 -1.93
C -3.42 0.31 1.30
H -4.30 -0.30 1.51
H -3.70 -1.94 -0.09
H -0.31 0.50 2.40
H 4.48 -0.65 -1.82
H 2.77 -1.46 -0.21

### CC(C)[C@H]1CC[C@@H](F)[C@H](C2CC2)C1, C12H21F

Rotational constants (GHz): 1.047, 0.550, 0.426

34
CC(C)[C@H]1CC[C@@H](F)[C@H](C2CC2)C1 C12H21F
C -1.18 1.16 -1.50
H 2.81 -2.21 -0.17
H 1.70 -0.72 2.26
H 2.57 1.34 1.22
C -2.21 1.96 -2.25
H -0.17 2.65 -2.81
F -2.67 -0.19 1.60
H -2.45 1.68 -3.26
H 3.59 -2.15 1.40
C -1.36 0.95 -0.01
H -0.54 -1.75 1.78
C -1.67 -1.56 -0.04
C -2.31 -0.22 0.25
H -3.23 -0.09 -0.32
H 3.13 0.43 -0.18
H -0.77 3.32 -1.23
C -0.04 0.75 0.72
H -1.85 1.84 0.38
C -0.35 -1.73 0.70
H 0.09 -2.69 0.44
C 2.63 -2.09 0.90
H -0.22 0.80 1.80
H 2.03 -2.94 1.23
H 0.62 1.58 0.46
H -0.72 0.35 -2.05
H 0.89 -0.62 -0.66
H -2.37 -2.35 0.23
H -3.04 2.36 -1.68
C 2.94 0.37 0.89
H -1.50 -1.63 -1.12
C 0.64 -0.59 0.41
H 3.89 0.19 1.39
C 1.95 -0.76 1.19
C -0.85 2.55 -1.98

### CC(C)[C@H]1CC[C@@H](F)[C@@H](C2CC2)C1, C12H21F

Rotational constants (GHz): 1.207, 0.496, 0.387

34
CC(C)[C@H]1CC[C@@H](F)[C@@H](C2CC2)C1 C12H21F
H -0.40 0.89 -3.83
H 0.39 2.05 -1.30
H -1.86 1.06 -1.84
C -1.39 0.09 -2.04
H 0.31 -0.99 -1.34
H 1.17 -1.02 1.10
C -1.02 0.05 -3.53
H 2.57 0.92 1.59
H 2.78 1.80 -0.72
C -0.22 -1.25 3.40
H -3.25 -0.94 -2.46
H 2.63 0.05 -0.70
H -1.21 -0.78 0.60
C 0.87 1.07 -1.43
C 0.27 -0.00 2.72
H -0.22 -2.16 2.81
H -2.82 -0.94 -0.75
H 2.01 -1.19 3.42
H -0.21 0.92 3.02
C -0.16 -0.02 -1.14
C 2.09 0.98 -0.52
C 1.70 1.01 0.94
F 1.14 2.26 1.22
H 1.22 -0.19 4.72
C 1.12 -0.67 3.76
C -2.41 -1.00 -1.76
H -1.92 0.07 -4.14
H -1.96 -1.99 -1.88
H -0.48 -0.87 -3.76
H -1.01 -1.17 4.12
H -1.07 0.97 0.54
C 0.67 -0.06 1.27
C -0.53 0.03 0.34
H 1.21 1.02 -2.47

### CC(C)[C@H]1CC[C@H](N(C)C)C[C@H]1F, C11H22FN

Rotational constants (GHz): 1.697, 0.417, 0.364

35
CC(C)[C@H]1CC[C@H](N(C)C)C[C@H]1F C11H22FN
C 0.98 -0.99 0.23
H 0.86 -2.32 1.89
H 0.73 -3.79 -0.08
H 3.62 -1.47 0.88
H 0.95 1.72 -0.60
F 0.14 0.11 2.16
C 1.70 -3.41 0.25
C -1.09 1.13 -0.35
H -1.79 0.95 0.49
C -1.69 3.47 -0.41
C 2.92 -1.77 1.67
H 0.23 2.32 0.89
C -0.41 -1.31 -0.34
H -1.08 -1.54 0.49
H -0.36 0.03 -2.03
H -2.15 4.23 -1.03
H 2.85 -0.95 2.38
H -0.71 3.83 -0.11
H -2.83 1.13 -2.46
C 0.90 0.32 1.00
H -2.31 3.35 0.49
H -3.25 2.82 -2.27
H 2.31 -3.23 -0.63
H 1.89 0.62 1.34
H 1.66 -0.80 -0.61
H -0.36 -2.20 -0.96
C 0.28 1.46 0.22
H -1.97 -0.47 -1.53
H 3.35 -2.62 2.18
H -3.63 1.67 -0.98
C -0.99 -0.16 -1.16
H 2.17 -4.19 0.84
C -2.89 1.94 -1.75
C 1.56 -2.13 1.07
N -1.59 2.24 -1.18

### CC(C)[C@H]1CC[C@@H](N(C)C)C[C@H]1F, C11H22FN

Rotational constants (GHz): 1.432, 0.506, 0.445

35
CC(C)[C@H]1CC[C@@H](N(C)C)C[C@H]1F C11H22FN
H 0.99 4.08 -1.61
C -0.65 -1.60 -0.65
H -0.89 -1.90 3.46
C 0.65 -3.06 1.53
H 0.86 -1.68 3.63
H 0.61 -0.76 -2.17
C -0.01 -1.37 3.06
H 0.34 1.77 -3.52
H -0.14 -0.31 3.21
C 0.29 3.34 -1.21
C -1.54 -0.01 1.00
C -0.17 0.86 -0.97
F 0.44 1.28 1.30
H -1.76 -2.14 1.12
H -0.16 -3.77 1.76
N 0.22 -1.67 1.65
C -0.96 -1.42 0.83
H 1.88 2.55 -3.20
H -0.30 -2.61 -0.87
H -1.07 0.95 -1.60
H 1.73 1.81 -0.80
H -1.59 -1.48 -1.21
H -0.66 3.47 -1.74
C 0.83 1.93 -1.42
H -1.78 0.21 2.04
C 0.36 -0.57 -1.13
H -1.23 2.03 0.50
C 1.22 1.75 -2.88
H 1.28 -0.67 -0.55
H 1.47 -3.23 2.22
H 0.14 3.57 -0.16
C -0.66 1.10 0.45
H 1.01 -3.26 0.53
H 1.74 0.81 -3.06
H -2.48 0.01 0.45